# Conformers (calculated, isolated molecules, atoms numbered as in the SMILES, hydrogens last, from a machine-learned potential, ±0.1 kcal/mol)

## COc1ccc([C@@H]2C=C2P(C)C)cc1

| conformer | shape | relative energy (kcal/mol) |
| --- | --- | --- |
| 1 | C1-O2-C3-C4 0°; C5-C6-C7-C8 -160°; C8-C9-P10-C11 -138° | 0.00 |
| 2 | C1-O2-C3-C4 1°; C5-C6-C7-C8 16°; C8-C9-P10-C11 -33° | 0.11 |
| 3 | C1-O2-C3-C4 -1°; C5-C6-C7-C8 -150°; C8-C9-P10-C11 137° | 0.52 |
| 4 | C1-O2-C3-C4 0°; C5-C6-C7-C8 30°; C8-C9-P10-C11 143° | 0.54 |

## COc1ccc([C@@H]2C=C2S)cc1

| conformer | shape | relative energy (kcal/mol) |
| --- | --- | --- |
| 1 | C1-O2-C3-C4 180°; C5-C6-C7-C8 31°; C8-C9-S10-H20 -179° | 0.00 |
| 2 | C1-O2-C3-C4 -179°; C5-C6-C7-C8 -155°; C8-C9-S10-H20 -178° | 0.08 |
| 3 | C1-O2-C3-C4 -1°; C5-C6-C7-C8 121°; C8-C9-S10-H20 -2° | 3.18 |
| 4 | C1-O2-C3-C4 -180°; C5-C6-C7-C8 122°; C8-C9-S10-H20 -2° | 3.23 |
| 5 | C1-O2-C3-C4 -1°; C5-C6-C7-C8 121°; C8-C9-S10-H20 177° | 3.29 |

## CP(C)C1=C[C@@H]1Br

| conformer | shape | relative energy (kcal/mol) |
| --- | --- | --- |
| 1 | C1-P2-C4-C5 35° | 0.00 |
| 2 | C1-P2-C4-C5 -39° | 0.70 |